# Isomers (computed, isolated molecules, 298.15 K)

## C8H18FNSi (±0.9 kJ/mol)

isomer                            ΔH relative to the lowest isomer listed (kJ/mol)
C[Si](C)(C)[C@@H]1CCN[C@H](F)C1   0
C[Si](C)(C)[C@@H]1CCN[C@@H](F)C1  4

## C18H37FN4 (±1.4 kJ/mol)

isomer                                                            ΔH relative to the lowest isomer listed (kJ/mol)
CN[C@@H]1CCC[C@@H]([C@H](CN(C)C)[C@]2(C)CCC[C@H](NN)C2)[C@@H]1F   0
CN[C@@H]1CCC[C@@H]([C@@H](CN(C)C)[C@]2(C)CCC[C@H](NN)C2)[C@@H]1F  11

## C9H6N2O2 (±1 kJ/mol)

isomer                          ΔH relative to the lowest isomer listed (kJ/mol)
N#C/C=C/c1ccc([N+](=O)[O-])cc1  0
N#C/C=C\c1ccc([N+](=O)[O-])cc1  2

## C6H6N4S (±2 kJ/mol)

isomer                 ΔH relative to the lowest isomer listed (kJ/mol)
CNc1cnc2ncsc2n1        0
C#CN[C@@H](S)c1cnncn1  329

## C13H15NO (±1 kJ/mol)

isomer                       ΔH relative to the lowest isomer listed (kJ/mol)
CC(=O)C/C=C/C=C/c1ccc(N)cc1  0
CC(=O)C/C=C\C=C\c1ccc(N)cc1  2
CC(=O)C/C=C/C=C\c1ccc(N)cc1  10
CC(=O)C/C=C\C=C/c1ccc(N)cc1  12

## C16H14Cl2N2OS (±1.3 kJ/mol)

isomer                                        ΔH relative to the lowest isomer listed (kJ/mol)
CO[C@@H](c1cc2ccccc2cc1Cl)[C@H](Cl)Cc1cnsn1   0
CO[C@@H](c1cc2ccccc2cc1Cl)[C@@H](Cl)Cc1cnsn1  4

## C12H22N2 (±1 kJ/mol)

isomer                              ΔH relative to the lowest isomer listed (kJ/mol)
C1C[C@@H]2CCC[C@@]23CCNCN[C@H]3C1   0
C1C[C@@H]2CCC[C@@]23CCNCN[C@@H]3C1  1
C1C[C@@H]2CCC[C@]23CCNCN[C@@H]3C1   12
C1C[C@@H]2CCC[C@]23CCNCN[C@H]3C1    48

## C5H9NO2 (±0.8 kJ/mol)

isomer                   ΔH relative to the lowest isomer listed (kJ/mol)
CC(=O)N[C@@H]1C[C@@H]1O  0
CC(=O)N[C@@H]1C[C@H]1O   5